Computed heats of reaction (gas phase, 298.15 K, machine-learned potential, ±0.5 kcal/mol)

reaction	type	ΔH (kcal/mol)
O=C=CC=CF + hydrogen bromide (Br) → O=C=CCC(F)Br	addition of hydrogen bromide to the C=C bond	-13.6
O=C=CC=CF + hydrogen ([H][H]) → O=C=CCCF	hydrogenation of the C=C bond	-25.7
O=C=CC=CF + hydrogen bromide (Br) → O=C=CC(Br)CF	addition of hydrogen bromide to the C=C bond	-12.4
O=C=CC=CF + 1,3-butadiene (C=CC=C) → O=C=CC1CC=CCC1F	Diels-Alder reaction with 1,3-butadiene	-39.7
O=C=CC=CF + methane (C) → C=CF + CC=C=O	exchange of groups with methane	7.6
O=C=CC=CF + water (O) → O=C=CC(O)CF	addition of water to the C=C bond	-7.4
O=C=CC=CF + water (O) → O=C=CCC(O)F	addition of water to the C=C bond	-16.1
O=C=CC=CF + hydrogen chloride (Cl) → O=C=CCC(F)Cl	addition of hydrogen chloride to the C=C bond	-12.9
O=C=CC=CO + water (O) → O=C=CCC(O)O	addition of water to the C=C bond	-14.1
O=C=CC=CO + methane (C) → ketene (C=C=O) + CC=CO	exchange of groups with methane	4.1
O=C=CC=CO + hydrogen bromide (Br) → O=C=CC(Br)CO	addition of hydrogen bromide to the C=C bond	-11.8
O=C=CC=CO + hydrogen bromide (Br) → O=C=CCC(O)Br	addition of hydrogen bromide to the C=C bond	-13.9
O=C=CC=CO + water (O) → O=C=CC(O)CO	addition of water to the C=C bond	-6.1
O=C=CC=CO + ethylene (C=C) → O=C1C=CC(O)CC1	Diels-Alder reaction with ethylene	-45.4
O=C=CC=CO + bromine (BrBr) → O=C=CC(Br)C(O)Br	addition of bromine to the C=C bond	-24.6
O=C=CC=CO + methane (C) → vinyl alcohol (C=CO) + CC=C=O	exchange of groups with methane	6.9
O=C=CC=CS + hydrogen ([H][H]) → O=C=CCCS	hydrogenation of the C=C bond	-24.5
O=C=CC=CS + 1,3-butadiene (C=CC=C) → O=C=CC1CC=CCC1S	Diels-Alder reaction with 1,3-butadiene	-36.3
O=C=CC=CS + bromine (BrBr) → O=C=CC(Br)C(S)Br	addition of bromine to the C=C bond	-21.3
O=C=CC=CS + water (O) → O=C=CC(O)CS	addition of water to the C=C bond	-6.8
O=C=CC=CS + hydrogen chloride (Cl) → O=C=CCC(S)Cl	addition of hydrogen chloride to the C=C bond	-9.2
O=C=CC=CS + hydrogen chloride (Cl) → O=C=CC(Cl)CS	addition of hydrogen chloride to the C=C bond	-10.3
O=C=CC=CS + methane (C) → ketene (C=C=O) + CC=CS	exchange of groups with methane	5.2
O=C=CC=CS + water (O) → O=C=CCC(O)S	addition of water to the C=C bond	-7.2